**Enthalpies of isomers (computed, gas phase, 298.15 K)**

C6H9ClN4O (±2 kJ/mol):

isomer	relative enthalpy (kJ/mol)
C=C[C@@H](C)NNc1nnc(Cl)o1	241
CO/C=C/[C@@](C)(Cl)c1nnn[nH]1	192
NCc1[nH]c(CCl)nc1/C=N/O	116
CCCc1nn(C(N)=O)nc1Cl	0

C8H13NO2 (±0.9 kJ/mol):

isomer	relative enthalpy (kJ/mol)
CC(=O)/C=C\N(C)CC(C)=O	9
CC(=O)/C=C/N(C)CC(C)=O	0

C19H14N2O3 (±4 kJ/mol):

isomer	relative enthalpy (kJ/mol)
O=C(Nc1ccc(C(=O)Oc2ccccc2)nc1)c1ccccc1	90
COC(=O)c1cc2ccccc2cc1Cc1nc2cccnc2o1	72
O=C(O)c1cccc([C@@H](O)c2nc3cc4ccccc4cc3[nH]2)c1	0